**Calculated tautomeric equilibria (gas phase, 298.15 K, ±0.7 kcal/mol)**

tautomer A: tautomer B; ΔH (A to B) (kcal/mol); ΔG (A to B) (kcal/mol)
C=CCN(CC=NO)Cc1nnc(N(C)C2CN2)o1: C=CCN(CCN=O)Cc1nnc(N(C)C2CN2)o1; 16.9; 16.1
C[Si](C)(C)c1cc(C2CC2)[nH]n1: C[Si](C)(C)c1cc(C2CC2)n[nH]1; -2.2; -2.0